**Calculated conformers (gas phase, atoms numbered as in the SMILES, hydrogens last, ±0.004 eV)**

C1C[C@@H]2CC[C@@]23CCOC[C@H]3C1

conformer  shape                                                                                                                         ΔE (eV)
1          C4 on C3 axial; C5 on C6 axial; C7 on C6 axial; C10 on C11 equatorial; C5 on C6 axial; C3 on C6 equatorial; C12 on C11 axial  0.000
2          differs in other angles                                                                                                       0.135
3          differs in other angles                                                                                                       0.242
4          differs in other angles                                                                                                       0.277

C1C[C@@H]2CC[C@]23CCOC[C@@H]3C1

conformer  shape                                                                                                                                   ΔE (eV)
1          C4 on C3 equatorial; C5 on C6 equatorial; C7 on C6 axial; C10 on C11 equatorial; C5 on C6 axial; C3 on C6 equatorial; C12 on C11 axial  0.000
2          differs in other angles                                                                                                                 0.254
3          differs in other angles                                                                                                                 0.318

C1C[C@@H]2CC[C@@H]2[C@@H](O[C@H]2CC[C@@H]3CCN[C@@H]32)C1

conformer  shape                                 ΔE (eV)
1          C6-C7-O8-C9 -152°; C7-O8-C9-C10 84°   0.000
2          C6-C7-O8-C9 -169°; C7-O8-C9-C10 143°  0.000
3          C6-C7-O8-C9 -61°; C7-O8-C9-C10 172°   0.027
4          C6-C7-O8-C9 -156°; C7-O8-C9-C10 80°   0.088
5          C6-C7-O8-C9 -70°; C7-O8-C9-C10 102°   0.123

C1C[C@@H]2CC[C@@H]2[C@@H]2C[C@@H]2CN1

conformer  shape                    ΔE (eV)
1          differs in other angles  0.000
2          differs in other angles  0.098
3          differs in other angles  0.129
4          differs in other angles  0.206
5          differs in other angles  0.253